Computed proton affinities (gas phase, 298.15 K, machine-learned potential, ±2 kJ/mol)

**COCC(C)N[N+](=O)[O-]**

ion formed: atom, proton affinity (kJ/mol)
C[OH+]CC(C)N[N+](=O)[O-]: O, 847.4
COCC(C)[NH2+][N+](=O)[O-]: N, 819.8

**CS(=O)CC(O)=CC(F)(F)F**

CS(=[OH+])CC(O)=CC(F)(F)F: O, 865.9

**CC(=O)Nc1cc(Cc2ccccc2)[nH]n1**

CC(=O)Nc1cc(Cc2ccccc2)[nH][nH+]1: N, 965.8
CC(=[OH+])Nc1cc(Cc2ccccc2)[nH]n1: O, 950.1

**CC(CC(N)=O)CC(=O)O**

CC(CC(=O)O)CC(N)=[OH+]: O, 931.6

**CSCC(=O)OC[SiH3]**

CSCC(=[OH+])OC[SiH3]: O, 854.1
C[SH+]CC(=O)OC[SiH3]: S, 841.3
CSCC(=O)[OH+]C[SiH3]: O, 778.0